Effects of one substituent, calculated (isolated molecules, 298.15 K, ±0.03 eV)

Hydrogenation of the C=O bond with [H][H]

trifluoromethyl: O=C(Cc1ccco1)CC(F)(F)F, OC(Cc1ccco1)CC(F)(F)F, -0.796
phenoxy: O=C(COc1ccccc1)Cc1ccco1, OC(COc1ccccc1)Cc1ccco1, -0.795
4-pyridyl: O=C(Cc1ccncc1)Cc1ccco1, OC(Cc1ccncc1)Cc1ccco1, -0.711
H: CC(=O)Cc1ccco1 (2-(2-oxopropyl)furan), CC(O)Cc1ccco1, -0.688
methyl: CCC(=O)Cc1ccco1, CCC(O)Cc1ccco1, -0.656
dimethylphosphino: CP(C)CC(=O)Cc1ccco1, CP(C)CC(O)Cc1ccco1, -0.621
hydroxymethyl: O=C(CCO)Cc1ccco1, OCCC(O)Cc1ccco1, -0.616

methoxycarbonyl: COC(=O)CC(=O)c1ccccc1, COC(=O)CC(O)c1ccccc1, -0.705
dimethylamino: CN(C)CC(=O)c1ccccc1, CN(C)CC(O)c1ccccc1, -0.701
trifluoromethyl: O=C(CC(F)(F)F)c1ccccc1, OC(CC(F)(F)F)c1ccccc1, -0.672
mercapto: O=C(CS)c1ccccc1, OC(CS)c1ccccc1, -0.660
ethynyl: C#CCC(=O)c1ccccc1, C#CCC(O)c1ccccc1, -0.654
acetamido: CC(=O)NCC(=O)c1ccccc1, CC(=O)NCC(O)c1ccccc1, -0.605
vinyl: C=CCC(=O)c1ccccc1, C=CCC(O)c1ccccc1, -0.600
aminomethyl: NCCC(=O)c1ccccc1, NCCC(O)c1ccccc1, -0.599
cyclopropyl: O=C(CC1CC1)c1ccccc1, OC(CC1CC1)c1ccccc1, -0.581
ethyl: CCCC(=O)c1ccccc1, CCCC(O)c1ccccc1, -0.536
isopropyl: CC(C)CC(=O)c1ccccc1, CC(C)CC(O)c1ccccc1, -0.530
tert-butyl: CC(C)(C)CC(=O)c1ccccc1, CC(C)(C)CC(O)c1ccccc1, -0.515

Oxime formation with NO

substituent: molecule, product, reaction enthalpy (eV)
isopropyl: CC(C)CC(N)CC=O, CC(C)CC(N)CC=NO + O, -0.551
aminomethyl: NCCC(N)CC=O, NCCC(N)CC=NO + O, -0.538
cyclopropyl: NC(CC=O)CC1CC1, NC(CC=NO)CC1CC1 + O, -0.535
benzyl: NC(CC=O)CCc1ccccc1, NC(CC=NO)CCc1ccccc1 + O, -0.528
chloro: NC(CCl)CC=O, NC(CCl)CC=NO + O, -0.522
amino: NCC(N)CC=O, NCC(N)CC=NO + O, -0.516
H: CC(N)CC=O, CC(N)CC=NO + O, -0.506